Proton affinities of c1cnc2ccoc2c1 (computed, isolated molecules, 298.15 K, ±0.5 kcal/mol)

| ion formed | atom | proton affinity (kcal/mol) |
| --- | --- | --- |
| c1c[nH+]c2ccoc2c1 | N | 224.2 |